**Bond lengths and angles, calculated (gas phase, atoms numbered as in the SMILES, hydrogens last)**

C#CC[C@@H]1C=C(COC)C1:

{"bond": "C1#C2", "length_angstrom": 1.206}
{"bond": "C2-C3", "length_angstrom": 1.462}
{"bond": "C3-C4", "length_angstrom": 1.528}
{"bond": "C4-C5", "length_angstrom": 1.515}
{"bond": "C5=C6", "length_angstrom": 1.341}
{"bond": "C6-C7", "length_angstrom": 1.489}
{"bond": "C7-O8", "length_angstrom": 1.414}
{"bond": "O8-C9", "length_angstrom": 1.413}
{"bond": "C6-C10", "length_angstrom": 1.515}
{"bond": "C10-C4", "length_angstrom": 1.563}
{"bond": "C1-H11", "length_angstrom": 1.062}
{"bond": "C3-H12", "length_angstrom": 1.092}
{"bond": "C3-H13", "length_angstrom": 1.092}
{"bond": "C4-H14", "length_angstrom": 1.092}
{"bond": "C5-H15", "length_angstrom": 1.082}
{"bond": "C7-H16", "length_angstrom": 1.097}
{"bond": "C7-H17", "length_angstrom": 1.090}
{"bond": "C9-H18", "length_angstrom": 1.095}
{"bond": "C9-H19", "length_angstrom": 1.093}
{"bond": "C9-H20", "length_angstrom": 1.086}
{"bond": "C10-H21", "length_angstrom": 1.090}
{"bond": "C10-H22", "length_angstrom": 1.090}

{"angle": "C1-C2-C3", "value_degrees": 179.6}
{"angle": "C2-C3-C4", "value_degrees": 113.6}
{"angle": "C3-C4-C5", "value_degrees": 117.9}
{"angle": "C3-C4-C10", "value_degrees": 117.3}
{"angle": "C5-C4-C10", "value_degrees": 85.8}
{"angle": "C4-C5-C6", "value_degrees": 94.1}
{"angle": "C5-C6-C7", "value_degrees": 134.9}
{"angle": "C5-C6-C10", "value_degrees": 94.3}
{"angle": "C7-C6-C10", "value_degrees": 130.8}
{"angle": "C6-C7-O8", "value_degrees": 112.6}
{"angle": "C7-O8-C9", "value_degrees": 111.9}
{"angle": "C6-C10-C4", "value_degrees": 85.7}

C#CC[C@@H]1C=C(SC)C1:

{"bond": "C1#C2", "length_angstrom": 1.206}
{"bond": "C2-C3", "length_angstrom": 1.462}
{"bond": "C3-C4", "length_angstrom": 1.525}
{"bond": "C4-C5", "length_angstrom": 1.516}
{"bond": "C5=C6", "length_angstrom": 1.347}
{"bond": "C6-S7", "length_angstrom": 1.728}
{"bond": "S7-C8", "length_angstrom": 1.798}
{"bond": "C6-C9", "length_angstrom": 1.514}
{"bond": "C9-C4", "length_angstrom": 1.562}
{"bond": "C1-H10", "length_angstrom": 1.061}
{"bond": "C3-H11", "length_angstrom": 1.092}
{"bond": "C3-H12", "length_angstrom": 1.091}
{"bond": "C4-H13", "length_angstrom": 1.091}
{"bond": "C5-H14", "length_angstrom": 1.080}
{"bond": "C8-H15", "length_angstrom": 1.088}
{"bond": "C8-H16", "length_angstrom": 1.086}
{"bond": "C8-H17", "length_angstrom": 1.088}
{"bond": "C9-H18", "length_angstrom": 1.089}
{"bond": "C9-H19", "length_angstrom": 1.090}

{"angle": "C1-C2-C3", "value_degrees": 177.8}
{"angle": "C2-C3-C4", "value_degrees": 111.9}
{"angle": "C3-C4-C5", "value_degrees": 116.1}
{"angle": "C3-C4-C9", "value_degrees": 115.1}
{"angle": "C5-C4-C9", "value_degrees": 86.4}
{"angle": "C4-C5-C6", "value_degrees": 93.4}
{"angle": "C5-C6-S7", "value_degrees": 136.1}
{"angle": "C5-C6-C9", "value_degrees": 94.8}
{"angle": "S7-C6-C9", "value_degrees": 129.1}
{"angle": "C6-S7-C8", "value_degrees": 98.8}
{"angle": "C6-C9-C4", "value_degrees": 85.4}

C#CC[C@@H]1C=C(c2ccc(Cl)cc2)C1:

{"bond": "C1#C2", "length_angstrom": 1.206}
{"bond": "C2-C3", "length_angstrom": 1.462}
{"bond": "C3-C4", "length_angstrom": 1.525}
{"bond": "C4-C5", "length_angstrom": 1.513}
{"bond": "C5=C6", "length_angstrom": 1.348}
{"bond": "C6-C7", "length_angstrom": 1.455}
{"bond": "C7:C8", "length_angstrom": 1.400}
{"bond": "C8:C9", "length_angstrom": 1.385}
{"bond": "C9:C10", "length_angstrom": 1.392}
{"bond": "C10-Cl11", "length_angstrom": 1.731}
{"bond": "C10:C12", "length_angstrom": 1.387}
{"bond": "C12:C13", "length_angstrom": 1.390}
{"bond": "C6-C14", "length_angstrom": 1.516}
{"bond": "C14-C4", "length_angstrom": 1.561}
{"bond": "C13:C7", "length_angstrom": 1.396}
{"bond": "C1-H15", "length_angstrom": 1.061}
{"bond": "C3-H16", "length_angstrom": 1.092}
{"bond": "C3-H17", "length_angstrom": 1.091}
{"bond": "C4-H18", "length_angstrom": 1.091}
{"bond": "C5-H19", "length_angstrom": 1.082}
{"bond": "C8-H20", "length_angstrom": 1.082}
{"bond": "C9-H21", "length_angstrom": 1.080}
{"bond": "C12-H22", "length_angstrom": 1.080}
{"bond": "C13-H23", "length_angstrom": 1.082}
{"bond": "C14-H24", "length_angstrom": 1.090}
{"bond": "C14-H25", "length_angstrom": 1.091}

{"angle": "C1-C2-C3", "value_degrees": 177.9}
{"angle": "C2-C3-C4", "value_degrees": 111.8}
{"angle": "C3-C4-C5", "value_degrees": 116.1}
{"angle": "C3-C4-C14", "value_degrees": 115.3}
{"angle": "C5-C4-C14", "value_degrees": 86.0}
{"angle": "C4-C5-C6", "value_degrees": 94.1}
{"angle": "C5-C6-C7", "value_degrees": 135.3}
{"angle": "C5-C6-C14", "value_degrees": 94.0}
{"angle": "C7-C6-C14", "value_degrees": 130.7}
{"angle": "C6-C7-C8", "value_degrees": 121.4}
{"angle": "C6-C7-C13", "value_degrees": 119.9}
{"angle": "C8-C7-C13", "value_degrees": 118.7}
{"angle": "C7-C8-C9", "value_degrees": 120.9}
{"angle": "C8-C9-C10", "value_degrees": 119.2}